# Electron affinities of radicals (computed, gas phase, 298.15 K, machine-learned potential, ±0.02 eV)

radical,anion,electron affinity (eV)
C=CC(C[O])OC=N,C=CC(C[O-])OC=N,2.295